**Bonds broken and formed (computed, isolated molecules, 298.15 K, bond dissociation enthalpies in kJ/mol, ±2 kJ/mol)**

CC(C)(Cl)C[N+](=O)[O-] + F -> CC(F)(Cl)C[N+](=O)[O-] + C; broken C-C in CC(C)(Cl)C[N+](=O)[O-] 362.9, F-H in F 570.3; formed C-F in CC(F)(Cl)C[N+](=O)[O-] 456.9, C-H in C 438.0; ΔH 933.2 - 894.9 = 38.3 kJ/mol

O=CCNC(=O)C(Br)CCc1ccccc1 + Cl -> O=CCNC(=O)C(Br)CCc1cccc(Cl)c1 + [H][H]; broken C-H in O=CCNC(=O)C(Br)CCc1ccccc1 470.4, Cl-H in Cl 431.1; formed C-Cl in O=CCNC(=O)C(Br)CCc1cccc(Cl)c1 409.6, H-H in [H][H] 435.4; ΔH 901.5 - 845.0 = 56.5 kJ/mol